Conformers, calculated (gas phase, atoms numbered as in the SMILES, hydrogens last, machine-learned potential, ±0.4 kJ/mol):

**CCC/C=N\CO**

conformer: shape, relative energy (kJ/mol)
- 1: C1-C2-C3-C4 67°; C2-C3-C4-N5 -119°; C4-N5-C6-O7 171°; N5-C6-O7-H18 22°, 0.0
- 2: C1-C2-C3-C4 -176°; C2-C3-C4-N5 -106°; C4-N5-C6-O7 169°; N5-C6-O7-H18 22°, 0.9
- 3: C1-C2-C3-C4 -61°; C2-C3-C4-N5 -95°; C4-N5-C6-O7 170°; N5-C6-O7-H18 19°, 3.5
- 4: C1-C2-C3-C4 177°; C2-C3-C4-N5 109°; C4-N5-C6-O7 -66°; N5-C6-O7-H18 -63°, 5.3
- 5: C1-C2-C3-C4 -67°; C2-C3-C4-N5 120°; C4-N5-C6-O7 70°; N5-C6-O7-H18 59°, 5.8

**CCCC(=O)Nc1cccc(C(C)C)c1**

- 1: C1-C2-C3-C4 68°; C2-C3-C4-O5 31°; C3-C4-N6-C7 -174°; C4-N6-C7-C8 172°; C10-C11-C12-C13 -62°, 0.0
- 2: C1-C2-C3-C4 66°; C2-C3-C4-O5 41°; C3-C4-N6-C7 -178°; C4-N6-C7-C8 0°; C10-C11-C12-C13 62°, 0.1
- 3: C1-C2-C3-C4 65°; C2-C3-C4-O5 38°; C3-C4-N6-C7 -177°; C4-N6-C7-C8 -4°; C10-C11-C12-C13 -120°, 0.4
- 4: C1-C2-C3-C4 -180°; C2-C3-C4-O5 0°; C3-C4-N6-C7 -180°; C4-N6-C7-C8 180°; C10-C11-C12-C13 -118°, 0.8
- 5: C1-C2-C3-C4 -179°; C2-C3-C4-O5 9°; C3-C4-N6-C7 -178°; C4-N6-C7-C8 -179°; C10-C11-C12-C13 -57°, 2.1

**CC(=O)Nc1csc(N(C)C)n1**

- 1: C1-C2-N4-C5 -177°; C2-N4-C5-C6 -2°; S7-C8-N9-C10 19°, 0.0
- 2: C1-C2-N4-C5 0°; C2-N4-C5-C6 1°; S7-C8-N9-C10 -18°, 15.4
- 3: C1-C2-N4-C5 -2°; C2-N4-C5-C6 12°; S7-C8-N9-C10 166°, 15.6
- 4: C1-C2-N4-C5 -2°; C2-N4-C5-C6 -175°; S7-C8-N9-C10 -165°, 19.1

**CCC[C@H](Cl)c1ccc(Cl)cc1**

- 1: C1-C2-C3-C4 179°; C2-C3-C4-Cl5 -176°; C3-C4-C6-C7 -119°, 0.0
- 2: C1-C2-C3-C4 180°; C2-C3-C4-Cl5 -64°; C3-C4-C6-C7 61°, 0.9
- 3: C1-C2-C3-C4 62°; C2-C3-C4-Cl5 -179°; C3-C4-C6-C7 -120°, 1.3
- 4: C1-C2-C3-C4 -57°; C2-C3-C4-Cl5 -59°; C3-C4-C6-C7 66°, 1.4
- 5: C1-C2-C3-C4 -178°; C2-C3-C4-Cl5 66°; C3-C4-C6-C7 -86°, 3.2

**N#CC/N=C\C[N+](=O)[O-]**

- 1: C2-C3-N4-C5 -57°; N4-C5-C6-N7 -154°; C5-C6-N7-O8 120°, 0.0
- 2: C2-C3-N4-C5 -58°; N4-C5-C6-N7 -156°; C5-C6-N7-O8 47°, 2.4
- 3: C2-C3-N4-C5 -176°; N4-C5-C6-N7 -93°; C5-C6-N7-O8 -98°, 8.7

**C[C@H](c1ccc2cnccc2c1)c1cc(S(C)(=O)=O)c[nH]1**

- 1: C1-C2-C3-C4 -69°; C1-C2-C13-C14 -8°; C14-C15-S16-C17 -83°, 0.0
- 2: C1-C2-C3-C4 86°; C1-C2-C13-C14 1°; C14-C15-S16-C17 -80°, 1.5
- 3: C1-C2-C3-C4 169°; C1-C2-C13-C14 -90°; C14-C15-S16-C17 82°, 4.1
- 4: C1-C2-C3-C4 173°; C1-C2-C13-C14 -98°; C14-C15-S16-C17 -81°, 4.3
- 5: C1-C2-C3-C4 165°; C1-C2-C13-C14 -88°; C14-C15-S16-C17 -82°, 4.4